Reaction enthalpies from bond strengths, calculated (gas phase, 298.15 K, bond dissociation enthalpies in kcal/mol, from a machine-learned potential, ±0.5 kcal/mol)

FN1CCOC(Br)C1 + CCl -> CF + ClN1CCOC(Br)C1: ΔH -13.2 kcal/mol
  broken: F-N in FN1CCOC(Br)C1 68.6, C-Cl in CCl 83.6
  formed: F-C in CF 110.3, N-Cl in ClN1CCOC(Br)C1 55.1